## Calculated conformers (isolated molecules, atoms numbered as in the SMILES, hydrogens last, ±0.4 kJ/mol)

### N=C(CCO)Cc1ccncc1

conformer,shape,relative energy (kJ/mol)
1,N1-C2-C3-C4 8°; C2-C3-C4-O5 -63°; C3-C4-O5-H18 64°; N1-C2-C6-C7 2°; C2-C6-C7-C8 -99°; hydrogen bond O5-H···N1 2.09 Å,0.0
2,N1-C2-C3-C4 -8°; C2-C3-C4-O5 64°; C3-C4-O5-H18 -65°; N1-C2-C6-C7 -116°; C2-C6-C7-C8 -121°; hydrogen bond O5-H···N1 2.11 Å,4.2
3,N1-C2-C3-C4 -78°; C2-C3-C4-O5 -62°; C3-C4-O5-H18 174°; N1-C2-C6-C7 3°; C2-C6-C7-C8 89°,12.2
4,N1-C2-C3-C4 -92°; C2-C3-C4-O5 63°; C3-C4-O5-H18 -61°; N1-C2-C6-C7 -107°; C2-C6-C7-C8 -116°,13.9
5,N1-C2-C3-C4 -126°; C2-C3-C4-O5 49°; C3-C4-O5-H18 52°; N1-C2-C6-C7 -125°; C2-C6-C7-C8 -123°,15.8

### CC#Cc1cc(C(=O)O)n[nH]1

conformer,shape,relative energy (kJ/mol)
1,C5-C6-C7-O8 0°; C6-C7-O9-H16 0°; hydrogen bond O9-H···N10 2.11 Å,0.0
2,C5-C6-C7-O8 0°; C6-C7-O9-H16 180°,3.5
3,C5-C6-C7-O8 180°; C6-C7-O9-H16 180°,6.7